Bond lengths and angles, computed (isolated molecules, atoms numbered as in the SMILES, hydrogens last)

C=CC[C@H]1COC(=O)[C@@H]1c1ccc(F)cc1:

| bond | length (Å) |
| --- | --- |
| C1=C2 | 1.332 |
| C2-C3 | 1.498 |
| C3-C4 | 1.522 |
| C4-C5 | 1.523 |
| C5-O6 | 1.437 |
| O6-C7 | 1.356 |
| C7=O8 | 1.194 |
| C7-C9 | 1.525 |
| C9-C10 | 1.499 |
| C10:C11 | 1.396 |
| C11:C12 | 1.388 |
| C12:C13 | 1.384 |
| C13-F14 | 1.343 |
| C13:C15 | 1.381 |
| C15:C16 | 1.392 |
| C9-C4 | 1.530 |
| C16:C10 | 1.392 |

| angle | value (degrees) |
| --- | --- |
| C1-C2-C3 | 124.4 |
| C2-C3-C4 | 111.9 |
| C3-C4-C5 | 114.0 |
| C3-C4-C9 | 114.8 |
| C5-C4-C9 | 101.2 |
| C4-C5-O6 | 105.5 |
| C5-O6-C7 | 110.4 |
| O6-C7-O8 | 122.5 |
| O6-C7-C9 | 109.2 |
| O8-C7-C9 | 128.4 |
| C7-C9-C10 | 114.7 |
| C7-C9-C4 | 102.1 |
| C10-C9-C4 | 115.6 |
| C9-C10-C11 | 120.6 |

C=CC[C@H]1COC(=O)[C@H]1c1ccccc1:

| bond | length (Å) |
| --- | --- |
| C1=C2 | 1.332 |
| C2-C3 | 1.496 |
| C3-C4 | 1.531 |
| C4-C5 | 1.525 |
| C5-O6 | 1.439 |
| O6-C7 | 1.355 |
| C7=O8 | 1.196 |
| C7-C9 | 1.523 |
| C9-C10 | 1.503 |
| C10:C11 | 1.394 |
| C11:C12 | 1.392 |
| C12:C13 | 1.390 |
| C13:C14 | 1.391 |
| C14:C15 | 1.389 |
| C9-C4 | 1.540 |
| C15:C10 | 1.395 |

| angle | value (degrees) |
| --- | --- |
| C1-C2-C3 | 124.6 |
| C2-C3-C4 | 111.8 |
| C3-C4-C5 | 111.8 |
| C3-C4-C9 | 113.0 |
| C5-C4-C9 | 100.1 |
| C4-C5-O6 | 105.4 |
| C5-O6-C7 | 110.2 |
| O6-C7-O8 | 122.2 |
| O6-C7-C9 | 109.0 |
| O8-C7-C9 | 128.8 |
| C7-C9-C10 | 116.7 |
| C7-C9-C4 | 102.1 |
| C10-C9-C4 | 116.3 |
| C9-C10-C11 | 122.8 |